Computed enthalpies of homolysis of O=[N+]([O-])c1ccc(Cl)o1 (isolated molecules, 298.15 K, ±2 kJ/mol)

bond	radicals formed	enthalpy of homolysis (kJ/mol)
C-N	O=[N+][O-] + Clc1cc[c]o1	314
C-Cl	O=[N+]([O-])c1cc[c]o1 + chlorine atom, [Cl]	423
C-H	O=[N+]([O-])c1c[c]c(Cl)o1 + hydrogen atom, [H]	510
C-H	O=[N+]([O-])c1[c]cc(Cl)o1 + hydrogen atom, [H]	511